## Calculated hydrolysis of the C(=O)-N bond with O by substituent (gas phase, 298.15 K, machine-learned potential, ±3 kJ/mol)

{"substituent": "trifluoromethyl", "molecule": "O=CN(CS)CC(F)(F)F", "product": "FC(F)(F)CNCS + O=CO", "reaction_enthalpy_kj_per_mol": 26.6}
{"substituent": "2-hydroxyethyl", "molecule": "O=CN(CS)CCCO", "product": "O=CO + OCCCNCS", "reaction_enthalpy_kj_per_mol": 39.3}
{"substituent": "bromo", "molecule": "O=CN(CS)CBr", "product": "O=CO + SCNCBr", "reaction_enthalpy_kj_per_mol": 16.8}
{"substituent": "chloromethyl", "molecule": "O=CN(CS)CCCl", "product": "O=CO + SCNCCCl", "reaction_enthalpy_kj_per_mol": 35.2}
{"substituent": "H", "molecule": "CN(C=O)CS", "product": "CNCS + O=CO", "reaction_enthalpy_kj_per_mol": 33.9}
{"substituent": "dihydroxyboryl", "molecule": "O=CN(CS)CB(O)O", "product": "O=CO + OB(O)CNCS", "reaction_enthalpy_kj_per_mol": 38.0}
{"substituent": "4-(trifluoromethyl)phenyl", "molecule": "O=CN(CS)Cc1ccc(C(F)(F)F)cc1", "product": "FC(F)(F)c1ccc(CNCS)cc1 + O=CO", "reaction_enthalpy_kj_per_mol": 30.4}